Distorted molecules, calculated positions (Å), relaxed positions (Å), forces (eV/Å, ±0.009) and work on the way back, half of force times distance (eV). Atoms in the order of the SMILES, hydrogens last

C=COC(=O)CCCl

{"atoms": ["C", "C", "O", "C", "O", "C", "C", "Cl", "H", "H", "H", "H", "H", "H", "H"],
 "positions": [[-0.803, 1.453, 2.873], [-0.914, 0.697, 1.985], [-0.115, 0.676, 0.897], [-0.223, -0.352, -0.052], [-1.005, -1.239, -0.029], [0.777, -0.131, -1.171], [0.612, -1.184, -2.244], [1.863, -0.954, -3.527], [-1.461, 1.393, 3.764], [-0.024, 2.222, 2.805], [-1.651, -0.234, 1.797], [0.663, 0.827, -1.616], [1.842, -0.184, -0.75], [0.828, -2.193, -1.834], [-0.3, -1.109, -2.709]],
 "relaxed_positions": [[-0.837, 1.518, 2.876], [-0.933, 0.6, 1.925], [-0.063, 0.641, 0.85], [-0.208, -0.315, -0.1], [-1.035, -1.185, -0.064], [0.809, -0.124, -1.19], [0.66, -1.183, -2.258], [1.872, -0.926, -3.54], [-1.516, 1.483, 3.711], [-0.093, 2.298, 2.832], [-1.648, -0.207, 1.9], [0.684, 0.874, -1.61], [1.804, -0.151, -0.746], [0.819, -2.179, -1.858], [-0.318, -1.144, -2.725]],
 "forces": [[1.117, 9.173, 10.936], [-4.108, -12.58, -10.733], [1.623, -0.171, -2.241], [0.931, 2.031, 0.201], [-0.849, -0.807, 0.455], [1.593, -0.902, 0.943], [2.736, -0.918, 1.208], [-0.24, 0.104, 0.209], [0.665, 0.258, -0.817], [-0.413, -0.221, 0.408], [1.203, 2.353, 1.31], [-0.145, 0.968, -0.066], [-1.512, 0.164, -0.461], [-0.55, 0.673, -0.369], [-2.052, -0.128, -0.984]],
 "work": [[0.296], [0.971], [0.098], [0.04], [-0.017], [0.013], [0.057], [-0.001], [0.015], [0.011], [0.101], [0.021], [0.031], [0.012], [0.029]]}

Sum of the work: 1.675 eV. Energy above the relaxed shape: 1.561 eV

Fc1ccc(Cc2cccc(CCl)c2)cc1

{"atoms": ["F", "C", "C", "C", "C", "C", "C", "C", "C", "C", "C", "C", "Cl", "C", "C", "C", "H", "H", "H", "H", "H", "H", "H", "H", "H", "H", "H", "H"],
 "positions": [[0.657, -1.468, 4.981], [0.327, -1.399, 3.676], [0.762, -2.487, 2.86], [0.429, -2.363, 1.571], [-0.455, -1.505, 1.048], [-0.947, -1.47, -0.438], [-0.69, -0.097, -1.145], [-1.805, 0.584, -1.707], [-1.524, 1.846, -2.282], [-0.253, 2.326, -2.412], [0.768, 1.644, -1.826], [2.145, 2.211, -1.908], [2.997, 1.644, -3.524], [0.626, 0.43, -1.165], [-0.913, -0.489, 1.947], [-0.604, -0.421, 3.206], [1.529, -3.122, 3.229], [0.73, -3.185, 0.862], [-0.432, -2.285, -0.882], [-2.024, -1.748, -0.504], [-2.757, 0.16, -1.604], [-2.485, 2.389, -2.766], [-0.075, 3.186, -2.881], [2.755, 1.852, -1.112], [2.148, 3.334, -1.946], [1.33, -0.117, -0.778], [-1.565, 0.258, 1.476], [-0.925, 0.307, 3.921]],
 "relaxed_positions": [[0.7, -1.449, 4.973], [0.315, -1.45, 3.686], [0.786, -2.44, 2.847], [0.381, -2.426, 1.514], [-0.478, -1.444, 1.03], [-0.928, -1.445, -0.411], [-0.711, -0.123, -1.105], [-1.77, 0.574, -1.677], [-1.557, 1.792, -2.319], [-0.279, 2.323, -2.395], [0.795, 1.638, -1.824], [2.179, 2.192, -1.921], [2.98, 1.669, -3.445], [0.57, 0.426, -1.184], [-0.927, -0.458, 1.911], [-0.538, -0.453, 3.243], [1.453, -3.197, 3.231], [0.744, -3.195, 0.844], [-0.39, -2.229, -0.947], [-1.988, -1.701, -0.464], [-2.77, 0.161, -1.622], [-2.391, 2.323, -2.757], [-0.107, 3.265, -2.898], [2.811, 1.841, -1.112], [2.18, 3.278, -1.941], [1.403, -0.102, -0.733], [-1.584, 0.322, 1.547], [-0.879, 0.305, 3.933]],
 "forces": [[-0.074, 0.537, -0.18], [-0.59, -1.797, -0.506], [0.297, 3.396, 3.267], [0.44, -3.991, -4.015], [-2.025, 3.216, -0.36], [-0.055, 0.915, 1.359], [-0.69, -1.293, 0.644], [3.518, 1.006, 0.538], [-4.405, -0.209, -1.437], [-1.415, -2.364, 1.598], [2.578, -0.571, 0.514], [0.089, 0.973, -1.513], [-0.657, 0.502, 1.37], [-6.199, 2.496, -2.64], [-1.898, 0.146, -5.643], [2.851, -1.277, 4.667], [0.173, -0.7, 0.235], [0.119, 0.805, 0.79], [0.623, -0.568, -0.938], [0.615, 0.42, 0.21], [-1.225, -0.291, -0.088], [2.571, -0.983, 1.142], [0.677, 3.296, -1.785], [0.61, -0.179, 0.312], [0.12, -1.207, -0.085], [4.137, -2.502, 2.089], [0.096, -0.174, 0.447], [-0.284, 0.397, 0.009]],
 "work": [[0.004], [0.047], [0.062], [0.23], [0.125], [0.029], [0.037], [0.065], [0.105], [0.036], [0.037], [0.002], [0.066], [0.194], [0.117], [0.201], [0.02], [-0.01], [0.028], [0.025], [0.009], [0.158], [0.135], [0.018], [0.036], [0.179], [0.009], [-0.007]]}

Sum of the work: 1.955 eV. Energy above the relaxed shape: 1.952 eV

CC(=O)N/C=C/CCc1ccccc1

{"atoms": ["C", "C", "O", "N", "C", "C", "C", "C", "C", "C", "C", "C", "C", "C", "H", "H", "H", "H", "H", "H", "H", "H", "H", "H", "H", "H", "H", "H", "H"],
 "positions": [[-1.059, -4.437, -2.465], [-0.522, -3.067, -2.794], [0.045, -2.822, -3.841], [-0.698, -2.122, -1.817], [-0.237, -0.811, -1.951], [-0.369, 0.127, -1.013], [0.139, 1.523, -1.194], [1.26, 1.888, -0.207], [0.813, 1.824, 1.227], [1.06, 0.922, 2.133], [0.748, 0.698, 3.372], [-0.085, 1.688, 3.881], [-0.47, 2.748, 3.065], [-0.024, 2.813, 1.75], [-0.226, -5.076, -2.177], [-1.508, -4.854, -3.36], [-1.79, -4.424, -1.658], [-1.175, -2.384, -0.973], [0.238, -0.627, -2.904], [-0.846, -0.114, -0.069], [0.508, 1.643, -2.213], [-0.681, 2.234, -1.064], [2.099, 1.208, -0.359], [1.612, 2.896, -0.435], [1.841, -0.003, 1.664], [1.057, -0.126, 4.0], [-0.428, 1.638, 4.905], [-1.112, 3.525, 3.454], [-0.321, 3.643, 1.122]],
 "relaxed_positions": [[-1.059, -4.437, -2.465], [-0.522, -3.067, -2.794], [0.045, -2.822, -3.841], [-0.698, -2.122, -1.817], [-0.237, -0.811, -1.951], [-0.369, 0.127, -1.013], [0.139, 1.523, -1.194], [1.26, 1.888, -0.207], [0.813, 1.824, 1.227], [1.19, 0.768, 2.054], [0.748, 0.698, 3.372], [-0.085, 1.688, 3.881], [-0.47, 2.748, 3.065], [-0.024, 2.813, 1.75], [-0.226, -5.076, -2.177], [-1.508, -4.854, -3.36], [-1.79, -4.424, -1.658], [-1.175, -2.384, -0.973], [0.238, -0.627, -2.904], [-0.846, -0.114, -0.069], [0.508, 1.643, -2.213], [-0.681, 2.234, -1.064], [2.099, 1.208, -0.359], [1.612, 2.896, -0.435], [1.841, -0.003, 1.664], [1.057, -0.126, 4.0], [-0.428, 1.638, 4.905], [-1.112, 3.525, 3.454], [-0.321, 3.643, 1.122]],
 "forces": [[-0.015, 0.037, 0.016], [-0.014, -0.005, 0.039], [0.004, 0.003, -0.018], [0.018, 0.006, -0.035], [-0.018, -0.017, 0.01], [0.018, 0.025, -0.025], [-0.029, -0.011, 0.089], [0.123, -0.312, 0.13], [-1.998, 3.995, -1.648], [6.996, -8.202, -4.429], [-2.226, 0.938, 4.337], [-0.42, 0.122, 0.922], [-0.036, 0.045, 0.008], [-0.381, 0.836, -0.391], [0.018, -0.013, 0.01], [-0.014, -0.01, -0.013], [0.016, -0.004, -0.011], [0.001, 0.001, 0.011], [0.002, -0.002, -0.005], [-0.004, -0.006, 0.016], [0.016, 0.012, -0.006], [0.003, -0.004, -0.008], [0.02, -0.039, 0.031], [-0.026, 0.004, 0.077], [-2.035, 2.403, 1.2], [0.138, 0.008, -0.395], [-0.074, 0.097, 0.036], [0.007, -0.01, -0.004], [-0.089, 0.103, 0.056]],
 "work": [[0.0], [0.0], [0.0], [0.0], [0.0], [0.0], [0.0], [0.0], [0.0], [1.261], [0.0], [0.0], [0.0], [0.0], [0.0], [0.0], [0.0], [0.0], [0.0], [0.0], [0.0], [0.0], [0.0], [0.0], [0.0], [0.0], [0.0], [0.0], [0.0]]}

Sum of the work: 1.261 eV. Energy above the relaxed shape: 1.383 eV

O=C1N[C@H](C(F)F)[C@H]1OC(F)(F)F

{"atoms": ["O", "C", "N", "C", "C", "F", "F", "C", "O", "C", "F", "F", "F", "H", "H", "H", "H"],
 "positions": [[-0.229, -1.387, -2.73], [-0.167, -1.138, -1.564], [-0.191, -1.895, -0.423], [0.048, -0.797, 0.503], [-1.01, -0.618, 1.562], [-1.043, -1.727, 2.346], [-2.233, -0.491, 0.994], [-0.038, 0.151, -0.72], [1.106, 0.535, -1.202], [1.177, 2.103, -0.433], [1.085, 2.005, 0.903], [2.326, 2.663, -0.734], [0.189, 2.908, -0.823], [-0.305, -2.883, -0.275], [1.033, -0.807, 0.968], [-0.829, 0.25, 2.196], [-0.932, 0.769, -0.747]],
 "relaxed_positions": [[-0.229, -1.387, -2.73], [-0.167, -1.138, -1.564], [-0.191, -1.895, -0.423], [0.048, -0.797, 0.503], [-1.01, -0.618, 1.562], [-1.043, -1.727, 2.346], [-2.233, -0.491, 0.994], [-0.038, 0.151, -0.72], [1.122, 0.896, -1.025], [1.177, 2.103, -0.433], [1.085, 2.005, 0.903], [2.326, 2.663, -0.734], [0.189, 2.908, -0.823], [-0.305, -2.883, -0.275], [1.033, -0.807, 0.968], [-0.829, 0.25, 2.196], [-0.932, 0.769, -0.747]],
 "forces": [[0.159, 0.019, -0.083], [-1.811, -0.955, 0.527], [0.091, -0.295, 0.078], [-0.425, -0.139, 0.216], [0.129, -0.09, -0.069], [-0.037, -0.013, 0.07], [-0.04, 0.027, -0.001], [-2.927, -3.667, -0.132], [3.401, 8.295, 1.769], [1.017, -0.766, -0.796], [-0.008, -0.746, -1.18], [-0.47, -0.712, -0.122], [0.55, -1.333, -0.195], [0.146, -0.079, 0.025], [0.03, 0.017, 0.004], [-0.027, -0.022, 0.005], [0.22, 0.458, -0.115]],
 "work": [[0.0], [0.0], [0.0], [0.0], [0.0], [0.0], [0.0], [0.0], [1.681], [0.0], [0.0], [0.0], [0.0], [0.0], [0.0], [0.0], [0.0]]}

Sum of the work: 1.681 eV. Energy above the relaxed shape: 2.265 eV

COC(=O)COC(=S)CCCO

{"atoms": ["C", "O", "C", "O", "C", "O", "C", "S", "C", "C", "C", "O", "H", "H", "H", "H", "H", "H", "H", "H", "H", "H", "H", "H"],
 "positions": [[3.001, 1.145, 1.97], [2.49, 1.6, 0.708], [1.274, 1.149, 0.407], [0.615, 0.425, 1.108], [0.846, 1.611, -0.938], [-0.388, 1.113, -1.319], [-0.341, -0.15, -1.778], [1.02, -0.945, -2.186], [-1.73, -0.717, -1.8], [-2.26, -0.848, -0.364], [-1.511, -1.896, 0.452], [-1.625, -1.665, 1.844], [3.114, 0.064, 1.956], [3.961, 1.632, 2.085], [2.324, 1.427, 2.771], [1.609, 1.576, -1.666], [0.611, 2.776, -0.805], [-1.709, -1.677, -2.308], [-2.368, -0.034, -2.362], [-3.324, -1.083, -0.39], [-2.154, 0.115, 0.135], [-0.458, -1.918, 0.16], [-1.922, -2.888, 0.267], [-1.049, -0.92, 2.039]],
 "relaxed_positions": [[3.001, 1.145, 1.97], [2.49, 1.6, 0.708], [1.274, 1.149, 0.407], [0.615, 0.425, 1.108], [0.824, 1.717, -0.926], [-0.388, 1.113, -1.319], [-0.341, -0.15, -1.778], [1.02, -0.945, -2.186], [-1.73, -0.717, -1.8], [-2.26, -0.848, -0.364], [-1.511, -1.896, 0.452], [-1.625, -1.665, 1.844], [3.114, 0.064, 1.956], [3.961, 1.632, 2.085], [2.324, 1.427, 2.771], [1.609, 1.576, -1.666], [0.611, 2.776, -0.805], [-1.709, -1.677, -2.308], [-2.368, -0.034, -2.362], [-3.324, -1.083, -0.39], [-2.154, 0.115, 0.135], [-0.458, -1.918, 0.16], [-1.922, -2.888, 0.267], [-1.049, -0.92, 2.039]],
 "forces": [[-0.053, 0.02, 0.022], [-0.072, 0.108, -0.047], [0.329, -0.945, 0.18], [-0.104, 0.062, 0.272], [-1.089, 4.831, 0.935], [0.07, -0.89, -0.207], [-0.457, -0.393, -0.171], [-0.065, -0.057, -0.003], [0.054, -0.045, -0.005], [0.013, 0.023, -0.007], [0.042, -0.026, -0.012], [0.002, 0.017, 0.006], [-0.006, 0.011, -0.004], [0.003, -0.002, -0.004], [0.02, -0.001, 0.009], [0.752, -0.462, -0.771], [0.649, -2.25, -0.173], [-0.014, -0.01, -0.009], [-0.023, 0.018, -0.014], [-0.011, 0.001, -0.003], [-0.006, -0.003, -0.001], [-0.024, -0.002, 0.007], [-0.001, 0.008, 0.003], [-0.01, -0.012, -0.003]],
 "work": [[0.0], [0.0], [0.0], [0.0], [0.274], [0.0], [0.0], [0.0], [0.0], [0.0], [0.0], [0.0], [0.0], [0.0], [0.0], [0.0], [0.0], [0.0], [0.0], [0.0], [0.0], [0.0], [0.0], [0.0]]}

Sum of the work: 0.274 eV. Energy above the relaxed shape: 0.296 eV